Calculated positions (Å), displacements from the relaxed shape (Å), forces (kcal/mol/Å, ±0.2) and work on the way back, half of force times distance (kcal/mol), a distorted molecule. Atoms in the order of the SMILES, hydrogens last

O=C[C@@H](/C=C\c1ccc([N+](=O)[O-])cc1)CF:

26
positions, displacements, forces, work
O -2.318 -1.672 -3.416 -0.051 0.048 0.136 -169.8 -223.0 -217.2 15.8
C -1.750 -0.984 -2.805 0.109 -0.058 -0.064 123.9 241.0 199.2 6.6
C -1.212 -1.332 -1.471 0.051 -0.016 -0.067 -22.0 -27.6 57.9 2.3
C -2.122 -0.734 -0.394 -0.017 -0.031 -0.074 6.0 50.8 56.6 2.9
C -1.603 0.212 0.568 0.098 0.053 -0.053 -137.0 -94.3 -46.2 8.0
C -0.285 0.615 0.712 0.043 -0.028 -0.134 30.7 87.9 25.5 2.3
C -0.093 1.994 0.980 0.020 -0.016 -0.078 53.9 49.2 12.4 0.3
C 1.319 2.579 1.263 0.156 0.071 -0.009 -161.3 -225.7 -69.4 20.3
C 2.307 1.641 1.213 0.083 0.025 -0.075 -43.6 43.2 5.8 1.5
N 3.519 2.322 1.481 -0.061 0.191 -0.032 129.2 -362.1 -22.0 38.2
O 3.762 3.345 1.762 0.056 0.011 0.072 2.4 293.0 53.6 -3.6
O 4.549 1.422 1.573 0.049 0.095 0.065 -62.9 28.9 -20.3 0.8
C 2.105 0.260 1.130 0.057 0.007 0.019 -73.8 24.5 -18.9 2.2
C 0.759 -0.235 0.867 -0.006 -0.005 -0.025 86.1 -57.8 9.4 0.2
C -1.087 -2.866 -1.197 0.087 -0.041 0.100 -97.9 16.7 -122.1 10.7
F -0.480 -3.152 -0.128 0.018 0.006 0.002 53.2 -20.6 111.9 -0.5
H -1.834 0.169 -2.917 0.081 0.009 0.013 15.6 -18.0 -7.9 -0.5
H -0.319 -0.805 -1.291 -0.061 0.083 0.080 36.8 4.7 -3.2 1.1
H -3.224 -1.050 -0.293 -0.068 -0.080 0.051 43.7 12.3 -8.2 2.2
H -2.360 0.516 1.359 0.096 -0.052 0.076 24.8 -2.3 -26.6 -0.2
H -1.006 2.684 0.990 -0.052 -0.005 -0.053 36.1 -23.3 -0.5 0.9
H 1.337 3.497 1.446 -0.009 -0.062 0.020 20.1 174.8 33.5 5.2
H 2.966 -0.254 1.338 0.066 0.152 0.186 35.9 -44.3 2.9 1.9
H 0.530 -1.366 0.812 -0.073 -0.074 0.033 18.0 46.9 4.2 2.3
H -0.582 -3.309 -2.016 0.043 -0.064 0.120 21.2 -7.0 -25.4 0.8
H -2.112 -3.426 -1.295 0.050 -0.147 -0.041 30.5 32.1 15.1 1.9

Sum of the work: 123.5 kcal/mol. Energy above the relaxed shape: 126.3 kcal/mol